# Calculated enthalpies of isomers (gas phase, 298.15 K)

## C12H22 (±0.9 kJ/mol)

isomer: ΔH relative to the lowest isomer listed (kJ/mol)
- CC[C@H]1C=CCC[C@@H]1C(C)(C)C: 0.0
- CC[C@H]1C=CCC[C@H]1C(C)(C)C: 3.5

## C15H19F3N4O2 (±4 kJ/mol)

- CN(C)[C@]1(/C=C/C(F)(F)F)CCC[C@@H](C(=O)Oc2cnncn2)C1: 0.0
- FC(F)N1[C@H](F)[C@]2(OCc3nccnn3)CCCC[C@]23OCC[C@H]13: 14.1

## C14H10N4 (±3 kJ/mol)

- C(=N\c1ncc2ccncc2n1)/c1ccccc1: 0.0
- C(=N\c1nccnn1)/c1cccc2ccccc12: 95.3